**Conformers, calculated (gas phase, atoms numbered as in the SMILES, hydrogens last, ±0.4 kJ/mol)**

CC[C@H](C)CCC(C)(C)C:

conformer: shape, relative energy (kJ/mol)
- 1: C1-C2-C3-C4 -63°; C2-C3-C5-C6 -173°; C3-C5-C6-C7 173°; C5-C6-C7-C8 59°, 0.0
- 2: C1-C2-C3-C4 -59°; C2-C3-C5-C6 -62°; C3-C5-C6-C7 -172°; C5-C6-C7-C8 -178°, 0.5
- 3: C1-C2-C3-C4 -168°; C2-C3-C5-C6 -167°; C3-C5-C6-C7 -179°; C5-C6-C7-C8 -177°, 0.7
- 4: C1-C2-C3-C4 68°; C2-C3-C5-C6 -58°; C3-C5-C6-C7 -175°; C5-C6-C7-C8 -179°, 0.7
- 5: C1-C2-C3-C4 -178°; C2-C3-C5-C6 59°; C3-C5-C6-C7 179°; C5-C6-C7-C8 -60°, 1.0

N[C@H]1C[C@H]1/C=N/c1nccnc1F:

- 1: H14-N1-C2-C3 83°; C3-C4-C5-N6 -146°; C5-N6-C7-N8 -37°, 0.0
- 2: H14-N1-C2-C3 85°; C3-C4-C5-N6 -144°; C5-N6-C7-N8 38°, 0.8

N[C@H]1C[C@H]1/C=N\c1nccnc1F:

- 1: H14-N1-C2-C3 88°; C3-C4-C5-N6 -170°; C5-N6-C7-N8 115°, 0.0
- 2: H14-N1-C2-C3 95°; C3-C4-C5-N6 168°; C5-N6-C7-N8 -67°, 0.6
- 3: H14-N1-C2-C3 -157°; C3-C4-C5-N6 -151°; C5-N6-C7-N8 87°, 1.0
- 4: H14-N1-C2-C3 -160°; C3-C4-C5-N6 -138°; C5-N6-C7-N8 -113°, 1.9
- 5: H14-N1-C2-C3 -13°; C3-C4-C5-N6 163°; C5-N6-C7-N8 -71°, 10.0

N[C@H]1C[C@@H]1/C=N/c1nccnc1F:

- 1: H14-N1-C2-C3 -161°; C3-C4-C5-N6 -32°; C5-N6-C7-N8 -33°, 0.0
- 2: H14-N1-C2-C3 -161°; C3-C4-C5-N6 -31°; C5-N6-C7-N8 3°, 1.7
- 3: H14-N1-C2-C3 -26°; C3-C4-C5-N6 -24°; C5-N6-C7-N8 -32°, 5.7
- 4: H14-N1-C2-C3 72°; C3-C4-C5-N6 144°; C5-N6-C7-N8 32°, 13.2

N[C@H]1C[C@@H]1/C=N\c1nccnc1F:

- 1: H14-N1-C2-C3 -152°; C3-C4-C5-N6 162°; C5-N6-C7-N8 -118°, 0.0
- 2: H14-N1-C2-C3 -24°; C3-C4-C5-N6 162°; C5-N6-C7-N8 -117°, 6.0
- 3: H14-N1-C2-C3 -156°; C3-C4-C5-N6 42°; C5-N6-C7-N8 -120°, 12.2
- 4: H14-N1-C2-C3 86°; C3-C4-C5-N6 -80°; C5-N6-C7-N8 105°, 13.1

CC(=O)Oc1cc(Br)[nH]n1:

- 1: C1-C2-O4-C5 180°; C2-O4-C5-C6 1°, 0.0
- 2: C1-C2-O4-C5 -179°; C2-O4-C5-C6 0°, 1.8
- 3: C1-C2-O4-C5 -5°; C2-O4-C5-C6 113°, 15.0